Calculated isomers (isolated molecules, 298.15 K)

**C16H19FN2 (±0.3 kcal/mol)**

| isomer | ΔH relative to the lowest isomer listed (kcal/mol) |
| --- | --- |
| C#C[C@]12CCC[C@]1(F)N[C@@H](NCc1ccccc1)C2 | 7.2 |
| C#C[C@]12CCC[C@]1(F)N[C@H](NCc1ccccc1)C2 | 6.7 |
| C#C[C@]12CCC[C@@]1(F)N[C@H](NCc1ccccc1)C2 | 0.6 |
| C#C[C@]12CCC[C@@]1(F)N[C@@H](NCc1ccccc1)C2 | 0.0 |

**C17H26ClN3OS (±0.3 kcal/mol)**

| isomer | ΔH relative to the lowest isomer listed (kcal/mol) |
| --- | --- |
| CC[C@H](C)c1c(N(C)[C@H](C)Oc2nscc2Cl)ccn1C(C)C | 0.9 |
| CC[C@H](C)c1c(N(C)[C@@H](C)Oc2nscc2Cl)ccn1C(C)C | 0.0 |

**C12H17NO (±0.6 kcal/mol)**

| isomer | ΔH relative to the lowest isomer listed (kcal/mol) |
| --- | --- |
| OC[C@H](CC1CCC1)c1ccncc1 | 14.0 |
| Nc1ccc([C@H](CO)CC2CC2)cc1 | 9.2 |
| C=CCC[C@H](CO)c1ccc(N)cc1 | 3.0 |
| C=C(C)C[C@H](CO)c1ccc(N)cc1 | 0.0 |

**C14H20N4O5S (±0.3 kcal/mol)**

| isomer | ΔH relative to the lowest isomer listed (kcal/mol) |
| --- | --- |
| O=C[C@H]1CC[C@H]2NCC[C@]2(C(=O)OCNS(=O)(=O)c2cc[nH]n2)C1 | 11.1 |
| O=C[C@H]1CC[C@@H]2NCC[C@]2(C(=O)OCNS(=O)(=O)c2cc[nH]n2)C1 | 4.9 |
| O=C[C@H]1CC[C@@H]2NCC[C@@]2(C(=O)OCNS(=O)(=O)c2cc[nH]n2)C1 | 3.1 |
| O=C[C@H]1CC[C@H]2NCC[C@@]2(C(=O)OCNS(=O)(=O)c2cc[nH]n2)C1 | 0.0 |

**C6H9NO3S (±0.2 kcal/mol)**

| isomer | ΔH relative to the lowest isomer listed (kcal/mol) |
| --- | --- |
| C[S@](=O)C1=CCC[C@H]1[N+](=O)[O-] | 0.9 |
| C[S@](=O)C1=CCC[C@@H]1[N+](=O)[O-] | 0.0 |

**C9H15ClO2 (±0.2 kcal/mol)**

| isomer | ΔH relative to the lowest isomer listed (kcal/mol) |
| --- | --- |
| C=C[C@H](CCl)OC/C=C\COC | 1.0 |
| C=C[C@H](CCl)OC/C=C/COC | 0.0 |

**C12H14O4 (±0.7 kcal/mol)**

| isomer | ΔH relative to the lowest isomer listed (kcal/mol) |
| --- | --- |
| COc1ccc([C@H](O)C(=O)C[C@@H]2CO2)cc1 | 68.2 |
| CC(=O)O[C@H](C[C@H]1CO1)Oc1ccccc1 | 51.0 |
| COc1ccc([C@H](O)C(=O)CC(C)=O)cc1 | 39.7 |
| CC(=O)C[C@H](O)C(=O)COc1ccccc1 | 39.3 |
| COc1ccc(C[C@H](C=O)OC(C)=O)cc1 | 35.6 |
| COc1ccc([C@H](CC=O)OC(C)=O)cc1 | 34.9 |
| COC(=O)CC(=O)[C@H](O)c1ccc(C)cc1 | 23.0 |
| Cc1ccc(CC(=O)[C@H](O)CC(=O)O)cc1 | 10.6 |
| Cc1ccc([C@H](O)C(=O)CCC(=O)O)cc1 | 9.2 |
| CC(=O)OC[C@H](OC(C)=O)c1ccccc1 | 8.8 |
| CC(=O)O[C@H](CCc1ccccc1)C(=O)O | 3.9 |
| CC(=O)O[C@H](CC(=O)O)c1ccc(C)cc1 | 0.0 |

**C6H10O6S (±0.6 kcal/mol)**

| isomer | ΔH relative to the lowest isomer listed (kcal/mol) |
| --- | --- |
| CC(=O)[C@H](O)C(=O)OCS(C)(=O)=O | 19.4 |
| COC(=O)[C@H](O)C(=O)CS(C)(=O)=O | 19.2 |
| CC(=O)COC(=O)OCS(C)(=O)=O | 18.2 |
| COC(=O)CC(=O)COS(C)(=O)=O | 15.8 |
| CC(=O)OC/C=C\COS(=O)(=O)O | 15.6 |
| CS(=O)(=O)CC(=O)OC(=O)CCO | 11.6 |
| CC(=O)OCC(=O)OCS(C)(=O)=O | 9.4 |
| C[S@](=O)COC(=O)OCCC(=O)O | 9.1 |
| COC(=O)C[C@H](C(=O)O)S(C)(=O)=O | 0.0 |